# Computed bonds broken and formed (gas phase, 298.15 K, bond dissociation enthalpies in kJ/mol, ±2 kJ/mol)

C#CC1CCCCC1OC(C)=O + OO → C#CO + CC(=O)OC1CCCCC1O; broken C-C in C#CC1CCCCC1OC(C)=O 522, O-O in OO 210; formed C-O in C#CO 512, C-O in CC(=O)OC1CCCCC1O 408; ΔH 732 - 920 = -188 kJ/mol

C#CC1CCCC(N[N+](=O)[O-])C1 + [H][H] → O=[N+]([O-])NC1CCCCC1 + C#C; broken C-C in C#CC1CCCC(N[N+](=O)[O-])C1 518, H-H in [H][H] 435; formed C-H in O=[N+]([O-])NC1CCCCC1 415, C-H in C#C 557; ΔH 953 - 972 = -19 kJ/mol

C=Cc1cnc(C(C)=O)cn1 + S → C=CS + CC(=O)c1cnccn1; broken C-C in C=Cc1cnc(C(C)=O)cn1 475, S-H in S 380; formed C-S in C=CS 361, C-H in CC(=O)c1cnccn1 451; ΔH 855 - 812 = 43 kJ/mol

CS(=O)C=Cc1ccccc1 + O → CS(=O)C=CO + c1ccccc1; broken C-C in CS(=O)C=Cc1ccccc1 488, O-H in O 496; formed C-O in CS(=O)C=CO 480, C-H in c1ccccc1 471; ΔH 984 - 951 = 33 kJ/mol